## Reaction enthalpies from bond strengths (calculated, gas phase, 298.15 K, bond dissociation enthalpies in kJ/mol, from a machine-learned potential, ±3 kJ/mol)

CS(=O)(=O)c1ccc2cc(C(F)(F)F)oc2c1 + Cl -> CS(=O)(=O)c1ccc2cc(Cl)oc2c1 + FC(F)F: ΔH 38.1 kJ/mol
  broken: C-C in CS(=O)(=O)c1ccc2cc(C(F)(F)F)oc2c1 476.4, Cl-H in Cl 431.1
  formed: C-Cl in CS(=O)(=O)c1ccc2cc(Cl)oc2c1 423.3, C-H in FC(F)F 446.1